**Enthalpies of isomers (calculated, gas phase, 298.15 K)**

C20H35NO (±4 kJ/mol):

isomer	relative enthalpy (kJ/mol)
C1CCC(CO[C@@]23CCC[C@@H](C[C@H]4CCCNC4)[C@@H]2C3)CC1	169.9
C1CC[C@@H]2[C@@H](C1)CC[C@@H]2C[C@@H]1C[C@@H]2CCCN[C@@H]2CCCO1	88.1
OC[C@@H]1CCC[C@H](C[C@H]2CC[C@@H]3CCCC[C@@]34CCC[C@@H]24)N1	39.1
O=C(N[C@@H]1CCCC[C@@H]2CCCC[C@H]2C1)C1CCCCCC1	0.0

C10H9F3O2 (±1 kJ/mol):

isomer	relative enthalpy (kJ/mol)
O/C=C(/O)Cc1ccc(C(F)(F)F)cc1	17.4
O/C=C(\O)Cc1ccc(C(F)(F)F)cc1	0.0

C13H19NO (±1 kJ/mol):

isomer	relative enthalpy (kJ/mol)
C#C[C@@H]1[C@@H]2C[C@H](C)[C@H]2CC[C@H]1NC(C)=O	17.6
C#C[C@@H]1[C@@H]2C[C@@H](C)[C@H]2CC[C@@H]1NC(C)=O	16.3
C#C[C@@H]1[C@H]2C[C@@H](C)[C@@H]2CC[C@H]1NC(C)=O	16.1
C#C[C@@H]1[C@@H]2C[C@H](C)[C@@H]2CC[C@H]1NC(C)=O	0.0